**Electron affinities of radicals (computed, gas phase, 298.15 K, ±0.5 kcal/mol)**

radical: anion, electron affinity (kcal/mol)
- O=Cc1ncccc1[S]: O=Cc1ncccc1[S-], 66.2
- [O]c1cccnc1C=O: O=Cc1ncccc1[O-], 72.7
- [O]P(=O)(O)Oc1ccccn1: O=P([O-])(O)Oc1ccccn1, 103.4